# Computed heats of reaction (gas phase, 298.15 K, ±0.7 kcal/mol)

reaction,heat of reaction (kcal/mol),ΔG (kcal/mol)
CC(=O)OCC(=O)c1cccc(N(C)C)c1 + chlorine (ClCl) -> CC(=O)OCC(=O)c1ccc(Cl)c(N(C)C)c1 + hydrogen chloride (Cl),-27.0,-25.8
CC(=O)OCC(=O)c1cccc(N(C)C)c1 + chlorine (ClCl) -> CC(=O)OCC(=O)c1cc(N(C)C)ccc1Cl + hydrogen chloride (Cl),-25.9,-25.3
CC(=O)OCC(=O)c1cccc(N(C)C)c1 + water (O) -> acetic acid (CC(=O)O) + CN(C)c1cccc(C(=O)CO)c1,0.3,-1.5
CC(=O)OCC(=O)c1cccc(N(C)C)c1 + water (O) -> CC(=O)OCC(O)(O)c1cccc(N(C)C)c1,-4.9,7.1
C#CC1CCCC(C(C)=O)C1 + methanol (CO) -> C#CC1CCCC(C(C)(O)OC)C1,-8.1,6.0
C#CC1CCCC(C(C)=O)C1 + methylamine (CN) -> C#CC1CCCC(C(C)=NC)C1 + water (O),-0.2,1.1
C#CC1CCCC(C(C)=O)C1 + hydroxylamine (NO) -> C#CC1CCCC(C(C)=NO)C1 + water (O),-10.8,-9.3
C#CC1CCCC(C(C)=O)C1 + chlorine (ClCl) -> C#CC1CCCC(Cl)(C(C)=O)C1 + hydrogen chloride (Cl),-30.8,-29.8
C=CC(CF)OC=CCC(=O)O + methane (C) -> C=CC(CF)OC=CC + acetic acid (CC(=O)O),2.2,0.0
C=CC(CF)OC=CCC(=O)O + hydrogen chloride (Cl) -> C=CC(CF)OC(Cl)CCC(=O)O,-16.3,-4.8
C=CC(CF)OC=CCC(=O)O + chlorine (ClCl) -> C=CC(CF)OC=CC(Cl)C(=O)O + hydrogen chloride (Cl),-24.5,-23.8
C=CC(CF)OC=CCC(=O)O -> C=CC(CF)OC=CC + carbon dioxide (O=C=O),-6.9,-17.1
FC(F)(F)CCCCc1ccccc1 + chlorine (ClCl) -> FC(F)(F)CCCC(Cl)c1ccccc1 + hydrogen chloride (Cl),-29.8,-29.2
FC(F)(F)CCCCc1ccccc1 + nitric acid (O[N+](=O)[O-]) -> O=[N+]([O-])c1ccccc1CCCCC(F)(F)F + water (O),-28.5,-26.8
FC(F)(F)CCCCc1ccccc1 + methane (C) -> CCCCC(F)(F)F + toluene (Cc1ccccc1),2.9,-0.8
FC(F)(F)CCCCc1ccccc1 + nitric acid (O[N+](=O)[O-]) -> O=[N+]([O-])c1ccc(CCCCC(F)(F)F)cc1 + water (O),-30.7,-29.0
NCc1cscc1N + nitric acid (O[N+](=O)[O-]) -> NCc1c(N)csc1[N+](=O)[O-] + water (O),-26.4,-25.1
NCc1cscc1N + chlorine (ClCl) -> NCc1csc(Cl)c1N + hydrogen chloride (Cl),-27.2,-26.8
NCc1cscc1N + methane (C) -> methylamine (CN) + Cc1cscc1N,6.6,3.9
NCc1cscc1N + chlorine (ClCl) -> NCc1c(N)csc1Cl + hydrogen chloride (Cl),-26.2,-25.9